## Electron affinities of radicals (computed, gas phase, 298.15 K, machine-learned potential, ±0.5 kcal/mol)

| radical | anion | electron affinity (kcal/mol) |
| --- | --- | --- |
| C=C(C)C1=CC[CH]S1(=O)=O | C=C(C)C1=CC[CH-]S1(=O)=O | 42.6 |
| [O]CC1C2CCCC12 | [O-]CC1C2CCCC12 | 43.5 |
| C#CCC1=CC[CH]S1(=O)=O | C#CCC1=CC[CH-]S1(=O)=O | 44.1 |
| CC#CC1=CC[CH]S1(=O)=O | CC#CC1=CC[CH-]S1(=O)=O | 44.1 |
| CC(=O)NC1=CC[CH]S1(=O)=O | CC(=O)NC1=CC[CH-]S1(=O)=O | 47.4 |
| [CH2]C(=O)NC1=CCCS1(=O)=O | [CH2-]C(=O)NC1=CCCS1(=O)=O | 50.8 |
| CC(=O)[N]C1=CCCS1(=O)=O | CC(=O)[N-]C1=CCCS1(=O)=O | 73.9 |
| [C]#CCC1=CCCS1(=O)=O | [C-]#CCC1=CCCS1(=O)=O | 78.3 |